Calculated positions (Å) and forces (eV/Å, ±0.009), distorted molecules. Atoms in the order of the SMILES, hydrogens last

# COC(=O)CC(=O)O/N=C\N(C)C

Energy above the relaxed shape: 3.507 eV

atom x y z Fx Fy Fz
C1 -0.234 -0.126 -4.022 -1.400 -2.438 0.453
O2 0.601 -0.717 -3.098 4.421 -0.177 1.792
C3 1.217 0.147 -2.203 -5.387 2.447 0.071
O4 0.598 1.259 -2.020 3.407 -3.480 -0.408
C5 2.326 -0.455 -1.391 -6.416 -1.834 4.648
C6 2.295 0.201 0.138 9.432 1.408 -7.344
O7 3.342 0.803 0.455 -2.527 -0.882 0.057
O8 1.384 -0.039 0.875 -5.801 -1.112 5.152
N9 0.302 -0.860 0.368 1.121 0.414 -0.771
C10 -0.749 -0.698 1.065 0.243 -1.083 -0.359
N11 -1.145 -0.197 2.200 1.727 4.954 2.062
C12 -0.299 0.974 2.778 -3.764 -1.942 2.631
C13 -2.549 -0.007 2.472 -1.024 -4.425 2.742
H14 -0.481 -0.980 -4.652 0.178 0.751 -0.801
H15 -1.069 0.049 -3.441 -2.462 0.897 0.619
H16 0.076 0.786 -4.389 1.041 1.483 -1.292
H17 2.092 -1.591 -1.220 0.501 2.105 -0.730
H18 3.147 -0.302 -1.886 5.050 0.863 -1.983
H19 -1.481 -1.334 0.761 -1.963 -1.878 -1.775
H20 -0.436 1.895 2.245 0.337 0.170 -0.414
H21 -0.793 1.050 3.819 0.768 0.449 -1.515
H22 0.651 0.605 2.997 1.650 -0.036 -0.359
H23 -2.651 -0.286 3.645 -0.088 1.525 -2.528
H24 -3.109 0.835 2.122 0.405 0.971 0.061
H25 -3.099 -0.908 2.069 0.553 0.849 -0.008

Bond to hydrogen, length, relaxed length, force on H away from its neighbour:
C1–H14 1.090 1.085 -0.166
C1–H15 1.032 1.087 2.492
C1–H16 1.031 1.085 2.085
C5–H17 1.172 1.086 -2.246
C5–H18 0.971 1.089 5.418
C10–H19 1.016 1.083 3.120
C12–H20 1.073 1.091 0.309
C12–H21 1.155 1.088 -1.665
C12–H22 1.042 1.081 1.441
C13–H23 1.210 1.088 -2.795
C13–H24 1.070 1.094 0.532
C13–H25 1.130 1.086 -0.943

# CC(=O)O/C(O)=C\C(=O)Cc1ccc(Cl)cc1

Energy above the relaxed shape: 0.423 eV

atom x y z Fx Fy Fz
C1 1.523 -1.601 -1.237 -0.018 -0.009 0.010
C2 2.119 -0.390 -0.608 0.059 0.016 0.039
O3 3.104 -0.364 0.088 -0.042 -0.001 -0.033
O4 1.391 0.723 -0.904 -0.009 -0.020 -0.022
C5 1.708 1.924 -0.300 0.009 0.018 0.018
O6 3.001 2.238 -0.233 -0.022 0.017 -0.002
C7 0.746 2.760 0.115 0.000 -0.001 0.001
C8 -0.711 2.590 0.063 0.023 0.016 0.011
O9 -1.414 3.410 0.630 -0.003 -0.003 0.002
C10 -1.366 1.442 -0.680 0.005 -0.041 0.019
C11 -1.383 0.126 0.065 0.401 0.340 0.602
C12 -0.792 -0.046 1.315 -0.083 0.838 -0.599
C13 -0.798 -1.287 1.947 2.440 3.686 2.800
C14 -1.366 -2.277 1.377 -3.767 -6.126 -3.988
Cl15 -1.417 -3.912 2.100 0.195 0.854 -0.058
C16 -2.034 -2.213 0.092 0.932 1.135 1.151
C17 -2.010 -0.971 -0.528 -0.273 -0.779 -0.124
H18 2.244 -2.409 -1.216 0.001 -0.001 0.004
H19 1.207 -1.383 -2.253 -0.001 0.000 -0.006
H20 0.638 -1.881 -0.663 0.014 -0.002 -0.014
H21 3.490 1.419 -0.048 0.013 -0.017 0.000
H22 1.084 3.675 0.580 -0.006 -0.006 -0.006
H23 -0.870 1.294 -1.640 -0.005 -0.009 -0.013
H24 -2.390 1.760 -0.869 -0.014 -0.003 -0.001
H25 -0.314 0.787 1.812 -0.013 0.003 -0.037
H26 -0.332 -1.416 2.913 0.050 0.130 0.011
H27 -2.521 -3.058 -0.373 0.120 -0.063 0.262
H28 -2.486 -0.853 -1.493 -0.009 0.022 -0.024

Bond to hydrogen, length, relaxed length, force on H away from its neighbour:
C1–H18 1.083 1.083 0.001
C1–H19 1.086 1.086 0.006
C1–H20 1.091 1.091 -0.018
O6–H21 0.972 0.972 0.021
C7–H22 1.081 1.081 -0.010
C10–H23 1.091 1.091 0.010
C10–H24 1.089 1.089 0.012
C12–H25 1.081 1.081 -0.020
C13–H26 1.080 1.080 0.016
C16–H27 1.080 1.080 -0.118
C17–H28 1.082 1.082 0.028

# COOC[C@@H](O)CC#N

Energy above the relaxed shape: 1.223 eV

atom x y z Fx Fy Fz
C1 0.915 -2.568 0.957 3.412 1.474 -1.129
O2 0.448 -1.239 0.968 -1.014 0.695 0.972
O3 1.074 -0.454 -0.093 -1.865 -0.856 -0.967
C4 -0.058 -0.185 -1.085 1.723 1.164 3.640
C5 -1.057 0.800 -0.523 2.057 -1.936 5.583
O6 -2.002 0.112 0.425 1.463 1.232 -1.647
C7 -0.371 1.998 0.263 -0.195 -1.540 -0.195
C8 0.447 2.813 -0.627 -5.221 -4.983 6.158
N9 1.077 3.369 -1.323 5.338 4.833 -6.015
H10 0.722 -2.993 0.006 -0.298 -0.716 -0.864
H11 2.044 -2.494 1.080 -1.261 -0.482 -0.053
H12 0.514 -3.140 1.741 -0.858 -0.241 1.066
H13 0.534 0.269 -1.796 0.932 0.903 -2.084
H14 -0.519 -1.063 -1.383 -0.641 -1.769 -0.565
H15 -1.581 1.153 -1.273 -2.916 1.764 -3.537
H16 -1.389 -0.416 0.944 -0.068 -0.250 0.258
H17 -1.163 2.578 0.689 -0.442 0.424 0.117
H18 0.213 1.584 1.112 -0.145 0.284 -0.738

Bond to hydrogen, length, relaxed length, force on H away from its neighbour:
C1–H10 1.059 1.089 1.117
C1–H11 1.138 1.088 -1.288
C1–H12 1.050 1.088 1.255
C4–H13 1.031 1.091 2.371
C4–H14 1.035 1.092 1.948
C5–H15 0.981 1.091 4.898
O6–H16 0.961 0.962 0.233
C7–H17 1.070 1.088 0.604
C7–H18 1.111 1.089 -0.746